**Enthalpies of isomers (calculated, isolated molecules, 298.15 K)**

C11H20BBrN2O5 (±4 kJ/mol):

isomer	relative enthalpy (kJ/mol)
CC[C@H]1[C@@H](/C(=N\O)OCCB(O)O)[C@H](Br)C[C@H]1C(N)=O	0
C[C@H](CC=O)[C@@]1(Br)CC[C@]1(N/C=N\OCCO)B(O)O	200

C3H7NO3 (±1.4 kJ/mol):

isomer	relative enthalpy (kJ/mol)
O=C(O)NCCO	0
CN(CO)C(=O)O	11
COCNC(=O)O	31
N[C@H](O)C(=O)CO	95
CCN(O)C(=O)O	149
CON(C)C(=O)O	196

C8H15NO2S (±2 kJ/mol):

isomer	relative enthalpy (kJ/mol)
CC(C)(C)CC(=O)SCC(N)=O	0
CC(=O)NCSC(=O)CC(C)C	22
NC(=O)[C@H]1CCCS[C@H](CO)C1	55
CS[C@H]1CCC[C@@H](OC(C)=O)N1	59
COC(=O)[C@H]1CCC[C@H](SC)N1	87
CC(=O)N[C@H]1CC[C@@H]([S@@](C)=O)C1	91
CS(=O)(=O)N1CC[C@H](C2CC2)C1	215
CSCC(=O)O/N=C/C(C)(C)C	230
C[S@](=O)CN(C=O)CC1CCC1	242
C=C[C@H](N/C=C/CC)S(C)(=O)=O	254
C/N=C(\CC1CCC1)S(C)(=O)=O	270
C=CC/C=C/N(C)CS(C)(=O)=O	278

C4H7N3O3 (±0.8 kJ/mol):

isomer	relative enthalpy (kJ/mol)
NCC(=O)O/N=C/C(N)=O	0
NCC(=O)O/N=C\C(N)=O	13

C7H13N (±1.5 kJ/mol):

isomer	relative enthalpy (kJ/mol)
CC(C)(C)/C=C/C=N	0
C/C=C/C=N/C(C)C	8
CC(C)/C=C/C=C/N	11
C=C/C=N/C(C)(C)C	19
CC/C=C/C=N/CC	23
C/N=C/C=C/C(C)C	24
C=C(C)/C=C/CCN	30
C/C=C/C=C/N(C)C	59
NCC/C=C\C1CC1	84
C=C/C=C/CN(C)C	88
NC/C=C/CC1CC1	89
CC(C)C=C=CCN	92

C8H12O4 (±0.9 kJ/mol):

isomer	relative enthalpy (kJ/mol)
C=C[C@H](CO)O/C=C\CC(=O)O	0
C=C[C@H](CO)O/C=C/CC(=O)O	10

C18H22N4 (±1.3 kJ/mol):

isomer	relative enthalpy (kJ/mol)
c1ccc2nc(/N=N/[C@H]3CC[C@H]4CNCC[C@H]4C3)ccc2c1	0
c1ccc2nc(/N=N\[C@H]3CC[C@H]4CNCC[C@H]4C3)ccc2c1	12

C11H12O (±2 kJ/mol):

isomer	relative enthalpy (kJ/mol)
CC(=O)C[C@H]1C=CC2=CC=C[C@H]21	0
C=CC[C@H]1[C@H]2[C@H](c3ccco3)[C@@H]12	197